# Reaction enthalpies from bond strengths (computed, isolated molecules, 298.15 K, bond dissociation enthalpies in kcal/mol, ±0.6 kcal/mol)

C#Cc1cnc(C(C)(C)C)cn1 + hydrogen sulfide, S → mercaptoacetylene, C#CS + CC(C)(C)c1cnccn1: ΔH 9.2 kcal/mol
  broken: C-C in C#Cc1cnc(C(C)(C)C)cn1 133.4, S-H in hydrogen sulfide, S 90.9
  formed: C-S in mercaptoacetylene, C#CS 107.5, C-H in CC(C)(C)c1cnccn1 107.6